**Enthalpies of isomers (calculated, gas phase, 298.15 K)**

C8H9F3O (±2 kJ/mol)

| isomer | relative enthalpy (kJ/mol) |
| --- | --- |
| FC(F)(F)O/C=C\C=C\C1CC1 | 57.5 |
| O=C[C@H](/C=C/C1CC1)C(F)(F)F | 38.8 |
| C=C(C)/C=C/C=C\OC(F)(F)F | 0.7 |
| C=C(C)[C@H](C=O)/C=C/C(F)(F)F | 0.0 |
| C=CC/C=C/[C@H](C=O)C(F)(F)F | 14.8 |

C10H12O4S2 (±3 kJ/mol)

| isomer | relative enthalpy (kJ/mol) |
| --- | --- |
| C=C[C@H](OC(=O)Cc1cccs1)S(C)(=O)=O | 24.9 |
| CS(=O)(=O)CSC(=O)COc1ccccc1 | 0.0 |

C7H10BrNO2 (±0.9 kJ/mol)

| isomer | relative enthalpy (kJ/mol) |
| --- | --- |
| C=C[C@H](N/C=C\Br)C(=O)OC | 0.0 |
| C=C[C@H](N/C=C/Br)C(=O)OC | 5.2 |

C9H14BrN (±0.9 kJ/mol)

| isomer | relative enthalpy (kJ/mol) |
| --- | --- |
| CC[C@H]1CC[C@@H](C#N)[C@H](Br)C1 | 7.6 |
| CC[C@H]1CC[C@H](C#N)[C@H](Br)C1 | 2.8 |
| CC[C@H]1CC[C@H](C#N)[C@@H](Br)C1 | 0.6 |
| CC[C@H]1CC[C@@H](C#N)[C@@H](Br)C1 | 0.0 |

C7H7NO (±1.7 kJ/mol)

| isomer | relative enthalpy (kJ/mol) |
| --- | --- |
| C[C@H](C#N)c1ccco1 | 7.7 |
| N#CCCc1ccco1 | 0.0 |

C11H9BrN2S (±3 kJ/mol)

| isomer | relative enthalpy (kJ/mol) |
| --- | --- |
| Cc1cc(SCBr)c(N)cc1C#CC#N | 123.0 |
| Brc1cccc(CSc2cncnc2)c1 | 0.0 |

C12H13NO4 (±1.1 kJ/mol)

| isomer | relative enthalpy (kJ/mol) |
| --- | --- |
| COC[C@H](C=O)/C=C/c1ccc([N+](=O)[O-])cc1 | 0.0 |
| COC[C@H](C=O)/C=C\c1ccc([N+](=O)[O-])cc1 | 2.5 |

C13H24BrN2O6PS (±1.4 kJ/mol)

| isomer | relative enthalpy (kJ/mol) |
| --- | --- |
| COC[P@](C)[C@@]1(/C=N/O)OCC[C@@H](NS(=O)(=O)[C@H]2CCCO2)[C@H]1Br | 0.0 |
| COC[P@](C)[C@@]1(/C=N/O)OCC[C@@H](NS(=O)(=O)[C@@H]2CCCO2)[C@@H]1Br | 10.4 |
| COC[P@](C)[C@]1(/C=N/O)OCC[C@H](NS(=O)(=O)[C@@H]2CCCO2)[C@H]1Br | 1.2 |
| COC[P@](C)[C@]1(/C=N/O)OCC[C@H](NS(=O)(=O)[C@H]2CCCO2)[C@H]1Br | 12.4 |